**Reaction thermochemistry, calculated (gas phase, 298.15 K, from a machine-learned potential, ±2 kJ/mol)**

reaction: type; ΔH (kJ/mol); ΔG (kJ/mol)
CS(=O)CC(O)C#N + chlorine (ClCl) ⇌ CS(=O)CC(O)(Cl)C#N + hydrogen chloride (Cl): chlorination of a saturated carbon; -120.6; -117.0
CS(=O)CC(O)C#N + water (O) ⇌ CS(=O)CC(O)C(N)=O: addition of water to the C≡N bond; -108.9; -61.4
CS(=O)CC(O)C#N ⇌ CS(=O)C=CC#N + water (O): loss of water; 38.8; -10.2
CS(=O)CC(O)C#N + methane (C) ⇌ CC(O)C#N + dimethyl sulfoxide (CS(C)=O): exchange of groups with methane; 13.4; 1.7
CSCC(O)C#N + chlorine (ClCl) ⇌ CSCC(O)(Cl)C#N + hydrogen chloride (Cl): chlorination of a saturated carbon; -116.6; -113.4
CSCC(O)C#N + chlorine (ClCl) ⇌ N#CC(O)CSCCl + hydrogen chloride (Cl): chlorination of a saturated carbon; -111.8; -108.3
CSCC(O)C#N ⇌ CSC=CC#N + water (O): loss of water; 24.8; -24.2
CSCC(O)C#N ⇌ CSCC(=O)C#N + hydrogen ([H][H]): loss of hydrogen from the alcohol; 86.5; 47.9
N#CC(O)(CN)CCO + methane (C) ⇌ hydrogen cyanide (C#N) + CC(O)(CN)CCO: exchange of groups with methane; 25.2; 26.1
N#CC(O)(CN)CCO ⇌ N#CC(=CN)CCO + water (O): loss of water; 8.3; -40.5
N#CC(O)(CN)CCO + water (O) ⇌ NCC(O)(CCO)C(N)=O: addition of water to the C≡N bond; -96.9; -45.1
N#CC(O)(CN)CCO ⇌ C=CC(O)(C#N)CN + water (O): loss of water; 47.8; 0.6
N#CC(O)(CO)C1CO1 + water (O) ⇌ N#CC(O)(CO)C(O)CO: opening of the epoxide with water; -96.9; -53.2
N#CC(O)(CO)C1CO1 + water (O) ⇌ NC(=O)C(O)(CO)C1CO1: addition of water to the C≡N bond; -106.0; -56.0
N#CC(O)(CO)C1CO1 + chlorine (ClCl) ⇌ N#CC(O)(CO)C1(Cl)CO1 + hydrogen chloride (Cl): chlorination of a saturated carbon; -121.5; -118.4
N#CC(O)(CO)C1CO1 ⇌ N#CC(=CO)C1CO1 + water (O): loss of water; 2.9; -44.5
N#CC(O)(CS)CCO ⇌ N#CC(=CS)CCO + water (O): loss of water; 36.3; -16.1
N#CC(O)(CS)CCO ⇌ C=CC(O)(C#N)CS + water (O): loss of water; 55.5; 7.3
N#CC(O)(CS)CCO + chlorine (ClCl) ⇌ N#CC(O)(CS)C(Cl)CO + hydrogen chloride (Cl): chlorination of a saturated carbon; -115.8; -112.8
N#CC(O)(CS)CCO + methane (C) ⇌ acetonitrile (CC#N) + OCCC(O)CS: exchange of groups with methane; 8.4; 0.3
N#CC(O)(Cl)CCO ⇌ C=CC(O)(Cl)C#N + water (O): loss of water; 55.8; 6.7
N#CC(O)(Cl)CCO ⇌ N#CC(O)(Cl)CC=O + hydrogen ([H][H]): loss of hydrogen from the alcohol; 85.8; 49.0
N#CC(O)(Cl)CCO + methane (C) ⇌ CCC(O)(Cl)C#N + methanol (CO): exchange of groups with methane; 28.8; 18.1
N#CC(O)(Cl)CCO + methane (C) ⇌ 1-propanol (CCCO) + N#CC(O)Cl: exchange of groups with methane; 46.4; 33.1
N#CC(O)(F)CN + methane (C) ⇌ CC(O)(F)C#N + methylamine (CN): exchange of groups with methane; 29.0; 19.0
N#CC(O)(F)CN + water (O) ⇌ NCC(O)(F)C(N)=O: addition of water to the C≡N bond; -112.2; -61.6
N#CC(O)(F)CN + chlorine (ClCl) ⇌ N#CC(O)(F)C(N)Cl + hydrogen chloride (Cl): chlorination of a saturated carbon; -114.0; -111.9
N#CC(O)(F)CN + methane (C) ⇌ hydrogen cyanide (C#N) + CC(O)(F)CN: exchange of groups with methane; -10.3; -11.1
N#CC(O)(S)CC(=O)O + methanol (CO) ⇌ COC(=O)CC(O)(S)C#N + water (O): esterification with methanol; -24.5; -18.9
N#CC(O)(S)CC(=O)O + methane (C) ⇌ acetic acid (CC(=O)O) + CC(O)(S)C#N: exchange of groups with methane; 3.9; -8.6
N#CC(O)(S)CC(=O)O ⇌ N#CC(S)=CC(=O)O + water (O): loss of water; 23.9; -22.7
N#CC(O)(S)CC(=O)O + water (O) ⇌ NC(=O)C(O)(S)CC(=O)O: addition of water to the C≡N bond; -112.2; -63.4